Calculated proton affinities (isolated molecules, 298.15 K, ±1.8 kJ/mol)

NC=CCS:

| ion formed | atom | proton affinity (kJ/mol) |
| --- | --- | --- |
| [NH3+]C=CCS | N | 888.1 |

NC=CC[N+](=O)[O-]:

| ion formed | atom | proton affinity (kJ/mol) |
| --- | --- | --- |
| [NH3+]C=CC[N+](=O)[O-] | N | 850.7 |

NCC=CC(F)(F)F:

| ion formed | atom | proton affinity (kJ/mol) |
| --- | --- | --- |
| [NH3+]CC=CC(F)(F)F | N | 882.5 |